Effects of one substituent, computed (isolated molecules, 298.15 K, machine-learned potential, ±0.03 eV)

Bond dissociation enthalpy

substituent: molecule; product; bond dissociation enthalpy (eV)
cyclobutyl: N=C(N)CC1CCC1; [NH]C(=N)CC1CCC1 + [H]; 4.361
2-furyl: N=C(N)Cc1ccco1; [NH]C(=N)Cc1ccco1 + [H]; 4.382
methoxymethyl: COCCC(=N)N; COCCC([NH])=N + [H]; 4.385
dimethylamino: CN(C)CC(=N)N; CN(C)CC([NH])=N + [H]; 4.387
carboxy: N=C(N)CC(=O)O; [NH]C(=N)CC(=O)O + [H]; 4.458

Proton affinity

substituent: molecule; product; proton affinity (eV)
cyano: N#Cc1cc(Cc2ccccc2)on1; N#Cc1cc(Cc2ccccc2)o[nH+]1; 8.541
carboxy: O=C(O)c1cc(Cc2ccccc2)on1; O=C(O)c1cc(Cc2ccccc2)o[nH+]1; 9.025
ethynyl: C#Cc1cc(Cc2ccccc2)on1; C#Cc1cc(Cc2ccccc2)o[nH+]1; 9.165
methoxycarbonyl: COC(=O)c1cc(Cc2ccccc2)on1; COC(=O)c1cc(Cc2ccccc2)o[nH+]1; 9.202
hydroxy: Oc1cc(Cc2ccccc2)on1; Oc1cc(Cc2ccccc2)o[nH+]1; 9.230

nitro: CN(C)c1ccc2ccc([N+](=O)[O-])cc2n1; CN(C)c1ccc2ccc([N+](=O)[O-])cc2[nH+]1; 9.940
cyano: CN(C)c1ccc2ccc(C#N)cc2n1; CN(C)c1ccc2ccc(C#N)cc2[nH+]1; 9.953
bromo: CN(C)c1ccc2ccc(Br)cc2n1; CN(C)c1ccc2ccc(Br)cc2[nH+]1; 10.184
carbamoyl: CN(C)c1ccc2ccc(C(N)=O)cc2n1; CN(C)c1ccc2ccc(C(N)=O)cc2[nH+]1; 10.245
aminomethyl: CN(C)c1ccc2ccc(CN)cc2n1; CN(C)c1ccc2ccc(CN)cc2[nH+]1; 10.482